Enthalpies of isomers (computed, isolated molecules, 298.15 K, ±0.2 kcal/mol)

C13H11F3O2:

isomer,enthalpy above the lowest of these (kcal/mol)
C=C/C=C(\OC)C(=O)c1ccc(C(F)(F)F)cc1,0.0
C=C/C=C(/OC)C(=O)c1ccc(C(F)(F)F)cc1,0.1

C7H15N:

isomer,enthalpy above the lowest of these (kcal/mol)
CC[C@@H]1CC[C@H](C)N1,0.0
CC[C@@H]1CC[C@@H](C)N1,0.6

C7H11BrO2:

isomer,enthalpy above the lowest of these (kcal/mol)
COC(=O)[C@@H]1CCC[C@H]1Br,0.0
COC(=O)[C@@H]1CCC[C@@H]1Br,0.0